# Computed tautomers (gas phase, 298.15 K, ±1.2 to 4 kJ/mol)

tautomer A                              tautomer B                              ΔH (A to B) (kJ/mol)  ΔG (A to B) (kJ/mol)
O=C(O)c1cc(=S)o[nH]1                    O=C(O)c1cc(S)on1                        -41                   -45
O=C(O)C1=NOC(=S)C1                      O=C(O)c1cc(S)on1                        -34                   -36
CC(=O)CC=N                              CC(=O)C=CN                              -40                   -38
CC(O)=CC=N                              CC(=O)C=CN                              -24                   -30
C=C(O)CC=N                              CC(=O)C=CN                              -82                   -85
C=C(O)C=CN                              CC(=O)C=CN                              -74                   -77
O=C1COC=N1                              Oc1cocn1                                20                    20
CCc1cc(C(O)=Nc2ccsc2)cc([Si](C)(C)C)c1  CCc1cc(C(=O)Nc2ccsc2)cc([Si](C)(C)C)c1  -45                   -45